Calculated forces (eV/Å, ±0.009) and positions (Å), distorted molecules. Atoms in the order of the SMILES, hydrogens last

## C=C[C@H](C#CC)OC/C=C/NC(C)=O

Energy above the relaxed shape: 4.42 eV

Forces:
C1 2.49 6.60 8.48
C2 -1.15 -3.70 -3.05
C3 -3.72 -2.85 2.58
C4 12.84 3.04 -2.71
C5 -18.45 -4.66 3.36
C6 9.29 1.56 2.09
O7 -0.83 -0.93 0.37
C8 -1.88 1.54 -0.19
C9 0.97 0.06 -0.73
C10 -3.95 -0.76 1.57
N11 -3.29 0.05 -0.55
C12 -2.62 -1.37 2.03
C13 -4.69 -0.59 -3.37
O14 4.86 -0.94 -1.01
H15 -0.17 -0.28 -2.27
H16 -1.64 -3.94 -4.16
H17 0.29 1.43 -0.27
H18 -0.15 1.13 -0.82
H19 0.93 -0.29 -2.39
H20 -1.02 1.36 -1.15
H21 0.55 0.45 -0.14
H22 1.80 0.73 0.35
H23 0.02 -0.80 -0.20
H24 1.62 0.28 0.04
H25 2.82 -0.64 -0.36
H26 2.75 0.47 -0.25
H27 -0.77 0.47 1.23
H28 1.05 -0.10 1.60
H29 2.04 2.69 -0.07

Positions:
C1 -1.36 -4.16 -1.14
C2 -0.79 -2.94 -1.42
C3 -0.35 -1.76 -0.63
C4 0.99 -1.55 -0.75
C5 2.28 -1.30 -1.01
C6 3.46 -0.89 -1.24
O7 -0.65 -2.19 0.73
C8 -0.35 -1.24 1.70
C9 -1.10 0.09 1.48
C10 -0.38 1.17 1.03
N11 -0.97 2.42 0.97
C12 -0.31 3.51 0.41
C13 -1.04 4.71 0.25
O14 0.85 3.53 0.26
H15 -1.49 -4.30 0.01
H16 -1.69 -4.82 -1.75
H17 -0.60 -3.01 -2.48
H18 -1.02 -0.95 -0.77
H19 3.84 -1.23 -2.13
H20 4.19 -1.44 -0.48
H21 3.53 0.18 -1.10
H22 0.68 -1.10 1.65
H23 -0.64 -1.55 2.70
H24 -2.23 0.08 1.59
H25 0.59 1.26 0.75
H26 -2.05 2.40 1.04
H27 -1.76 4.86 0.99
H28 -1.68 4.67 -0.73
H29 -0.40 5.47 0.09

## COc1ccc([C@H]2N[C@@H]2[Si](C)(C)C)cc1

Energy above the relaxed shape: 1.99 eV

Forces:
C1 -0.28 0.88 2.66
O2 1.76 0.74 1.52
C3 0.11 1.76 -2.06
C4 0.10 -4.07 0.06
C5 0.84 0.91 0.77
C6 1.46 -2.15 0.13
C7 -2.67 -4.84 -4.44
N8 0.95 0.30 1.73
C9 1.15 -0.16 -0.39
Si10 -1.99 1.16 1.51
C11 -1.13 2.96 -0.91
C12 1.66 1.45 -2.22
C13 2.26 -1.23 -2.73
C14 -1.82 4.15 -0.09
C15 -1.49 1.42 1.19
H16 1.48 -1.58 -2.77
H17 -0.04 -0.43 0.10
H18 -1.80 -0.03 -0.54
H19 -1.48 1.86 -0.09
H20 -0.24 0.32 -0.26
H21 1.25 4.31 3.76
H22 -1.02 -0.33 -1.59
H23 -0.06 0.39 0.58
H24 -0.40 -0.71 0.03
H25 0.20 -0.90 1.09
H26 1.28 -1.49 -0.55
H27 -1.70 -0.99 0.43
H28 0.22 -0.45 0.26
H29 0.36 -0.14 1.31
H30 -0.72 -0.20 0.56
H31 0.19 -0.42 2.09
H32 -0.61 1.05 -0.94
H33 2.21 -2.58 0.21
H34 -0.04 -0.95 -0.42

Positions:
C1 -5.63 -1.53 -1.03
O2 -5.07 -0.31 -0.64
C3 -3.76 -0.36 -0.12
C4 -3.24 0.96 0.15
C5 -1.92 1.01 0.52
C6 -1.11 -0.09 0.57
C7 0.35 0.05 0.98
N8 1.06 -1.24 1.14
C9 1.37 -0.36 -0.01
Si10 3.03 0.55 -0.11
C11 3.60 0.91 1.66
C12 2.61 2.16 -0.95
C13 4.25 -0.43 -0.96
C14 -1.59 -1.38 0.20
C15 -2.89 -1.48 -0.24
H16 -5.13 -1.85 -1.85
H17 -5.61 -2.23 -0.22
H18 -6.61 -1.25 -1.26
H19 -3.85 1.77 0.18
H20 -1.46 1.92 0.88
H21 0.58 0.72 1.63
H22 1.76 -1.09 1.94
H23 1.01 -0.82 -0.95
H24 4.42 1.67 1.60
H25 3.97 0.03 2.11
H26 2.77 1.50 2.22
H27 3.61 2.78 -1.12
H28 1.89 2.86 -0.51
H29 2.25 2.03 -2.03
H30 5.23 0.10 -1.12
H31 3.95 -0.55 -2.09
H32 4.51 -1.41 -0.45
H33 -1.03 -2.22 0.24
H34 -3.36 -2.40 -0.44

## C=CCCOC(=S)CF

Energy above the relaxed shape: 5.18 eV

Forces:
C1 2.07 -1.98 0.41
C2 1.29 -1.92 2.73
C3 -2.38 3.46 14.05
C4 3.93 -6.56 8.69
O5 1.42 7.59 -6.39
C6 -3.46 2.89 2.94
S7 2.81 -2.51 -1.28
C8 1.74 1.79 -3.62
F9 -1.35 -0.40 0.40
H10 -0.37 1.93 -1.35
H11 -2.75 0.58 -0.98
H12 -0.37 0.35 -0.72
H13 -0.68 -3.09 -10.82
H14 1.54 1.56 -2.13
H15 -1.07 -1.22 -2.89
H16 -3.20 -0.58 -0.75
H17 1.19 1.25 2.49
H18 -0.36 -3.13 -0.80

Positions:
C1 2.03 -1.58 1.64
C2 1.40 -1.13 0.50
C3 0.11 -1.73 0.06
C4 -1.10 -0.48 0.26
O5 -0.57 0.35 -0.50
C6 -1.24 1.46 -0.72
S7 -2.71 2.13 0.10
C8 -0.82 2.51 -1.65
F9 0.59 2.45 -1.98
H10 1.76 -2.53 2.26
H11 3.18 -1.40 1.94
H12 1.96 -0.36 0.00
H13 0.05 -1.95 -0.81
H14 -0.32 -2.55 0.84
H15 -0.95 -0.10 1.44
H16 -1.95 -0.97 0.02
H17 -1.38 2.21 -2.70
H18 -0.93 3.65 -1.29

## C#CCCSSCC(=O)O

Energy above the relaxed shape: 0.92 eV

Forces:
C1 -0.58 -0.80 -1.65
C2 1.41 2.02 4.56
C3 0.51 -1.04 -2.84
C4 -3.11 1.97 1.14
S5 -0.65 -1.30 -0.24
S6 1.88 0.43 -0.90
C7 0.20 1.92 1.68
C8 0.19 -3.43 -5.50
O9 -1.16 1.64 4.34
O10 -1.35 -0.58 0.38
H11 -0.57 -0.92 -1.66
H12 0.34 0.05 0.16
H13 0.10 -0.58 0.64
H14 2.03 0.61 -0.03
H15 0.32 -0.46 0.20
H16 -0.43 0.30 -0.58
H17 0.01 -0.46 0.40
H18 0.86 0.64 -0.09

Positions:
C1 0.62 -1.16 -3.72
C2 0.96 -0.56 -2.77
C3 1.35 0.09 -1.46
C4 0.32 1.03 -1.07
S5 0.85 2.05 0.44
S6 1.20 0.56 1.83
C7 -0.30 0.21 2.63
C8 -1.26 -0.56 1.89
O9 -1.05 -1.03 0.72
O10 -2.34 -0.79 2.60
H11 0.30 -1.54 -4.61
H12 2.27 0.63 -1.65
H13 1.52 -0.67 -0.73
H14 -0.74 0.57 -0.90
H15 0.15 1.85 -1.80
H16 -0.02 -0.26 3.60
H17 -0.77 1.20 2.83
H18 -2.97 -1.41 2.19

## NC[C@H]1O[C@H]1[C@H]1CO1

Energy above the relaxed shape: 1.06 eV

Forces:
N1 0.75 1.18 -0.79
C2 -0.40 -2.93 3.10
C3 -1.47 -0.12 -3.04
O4 1.47 -0.25 0.28
C5 0.15 3.38 2.26
C6 0.94 1.82 3.28
C7 -4.31 0.35 -1.80
O8 0.89 -2.59 -0.69
H9 -1.24 -0.15 0.25
H10 0.21 0.16 -0.11
H11 0.77 1.06 -0.71
H12 -0.29 0.56 -0.98
H13 0.22 -0.14 1.55
H14 -0.04 -2.96 -2.94
H15 0.48 0.38 -0.18
H16 0.14 -0.93 1.83
H17 1.74 1.19 -1.30

Positions:
N1 -1.03 2.38 -1.01
C2 -1.13 1.16 -0.32
C3 -0.49 0.06 -1.09
O4 0.90 -0.03 -1.10
C5 0.17 -1.16 -0.61
C6 0.38 -1.52 0.80
C7 1.68 -1.23 1.55
O8 0.51 -0.35 1.79
H9 -0.03 2.63 -1.13
H10 -1.50 3.11 -0.50
H11 -2.18 0.76 -0.10
H12 -0.67 1.09 0.71
H13 -0.87 0.03 -2.17
H14 0.28 -2.02 -1.10
H15 -0.29 -2.30 1.19
H16 2.03 -1.93 2.23
H17 2.39 -0.76 0.99

## C[S@](=O)/C=C/[C@H](C=O)[Si](C)(C)C

Energy above the relaxed shape: 0.53 eV

Forces:
C1 0.45 1.51 -2.26
S2 -0.27 0.39 -0.64
O3 0.15 -0.40 0.17
C4 -0.45 1.07 1.19
C5 0.33 -0.56 -0.07
C6 -0.17 -2.35 -0.90
C7 0.27 -0.56 -2.06
O8 0.32 0.51 1.88
Si9 1.25 0.08 -1.29
C10 -0.62 0.84 0.62
C11 1.02 0.27 -0.78
C12 -1.20 1.44 2.91
H13 0.31 -1.49 -0.01
H14 -0.53 -0.37 0.47
H15 -0.13 0.42 1.67
H16 0.50 -1.34 -0.33
H17 -0.41 0.83 0.22
H18 -0.24 1.69 0.48
H19 -0.48 0.39 0.29
H20 0.08 -0.65 0.11
H21 0.19 0.08 -0.30
H22 0.07 -0.31 -0.39
H23 -0.99 -0.65 0.24
H24 -0.17 0.30 0.35
H25 0.01 0.00 0.21
H26 -0.90 0.19 -1.06
H27 0.66 -1.69 -0.25
H28 0.96 0.37 -0.48

Positions:
C1 0.08 0.90 -3.88
S2 1.71 0.72 -3.12
O3 2.00 -0.72 -3.13
C4 1.16 1.17 -1.52
C5 1.31 0.31 -0.51
C6 0.92 0.57 0.91
C7 1.93 0.04 1.88
O8 2.12 0.51 2.96
Si9 -0.76 -0.38 1.29
C10 -1.95 0.15 -0.03
C11 -0.43 -2.21 1.20
C12 -1.26 0.12 2.94
H13 -0.25 1.99 -3.80
H14 -0.59 0.20 -3.44
H15 0.21 0.64 -5.00
H16 0.78 2.23 -1.37
H17 1.75 -0.69 -0.77
H18 0.71 1.58 1.08
H19 2.55 -0.84 1.50
H20 -2.05 1.26 -0.07
H21 -2.94 -0.25 0.25
H22 -1.68 -0.17 -1.01
H23 -1.35 -2.74 1.30
H24 0.00 -2.53 0.23
H25 0.26 -2.55 1.96
H26 -0.45 -0.03 3.72
H27 -1.57 1.24 3.01
H28 -2.18 -0.42 3.32